Conformers (calculated, isolated molecules, atoms numbered as in the SMILES, hydrogens last, from a machine-learned potential, ±0.4 kJ/mol):

**OB(O)c1n[nH]c(COc2nnon2)n1**

| conformer | shape | ΔE (kJ/mol) |
| --- | --- | --- |
| 1 | H16-O1-B2-O3 -180°; O1-B2-O3-H17 -180°; O1-B2-C4-N5 0°; N6-C7-C8-O9 79°; C7-C8-O9-C10 -79° | 0.00 |
| 2 | H16-O1-B2-O3 0°; O1-B2-O3-H17 180°; O1-B2-C4-N5 1°; N6-C7-C8-O9 79°; C7-C8-O9-C10 -79° | 2.51 |
| 3 | H16-O1-B2-O3 180°; O1-B2-O3-H17 -180°; O1-B2-C4-N5 0°; N6-C7-C8-O9 9°; C7-C8-O9-C10 -178° | 4.54 |
| 4 | H16-O1-B2-O3 180°; O1-B2-O3-H17 0°; O1-B2-C4-N5 179°; N6-C7-C8-O9 -28°; C7-C8-O9-C10 -78° | 10.92 |

**CN(C)CC[C@H](Br)C=O**

| conformer | shape | ΔE (kJ/mol) |
| --- | --- | --- |
| 1 | C1-N2-C4-C5 -155°; N2-C4-C5-C6 50°; C4-C5-C6-Br7 58°; C5-C6-C8-O9 -65° | 0.00 |
| 2 | C1-N2-C4-C5 -72°; N2-C4-C5-C6 -55°; C4-C5-C6-Br7 -67°; C5-C6-C8-O9 -6° | 6.34 |
| 3 | C1-N2-C4-C5 -169°; N2-C4-C5-C6 51°; C4-C5-C6-Br7 -173°; C5-C6-C8-O9 5° | 7.15 |
| 4 | C1-N2-C4-C5 149°; N2-C4-C5-C6 -68°; C4-C5-C6-Br7 176°; C5-C6-C8-O9 -127° | 7.87 |
| 5 | C1-N2-C4-C5 -71°; N2-C4-C5-C6 -53°; C4-C5-C6-Br7 -64°; C5-C6-C8-O9 -108° | 9.39 |